## Vibrations, calculated (isolated molecules, harmonic)

### C#CCNc1cccc(C(F)(F)F)c1, C10H8F3N

Vibrational wavenumbers, cm⁻¹: 11, 39, 54, 128, 139, 171, 232, 256, 316, 336, 339, 383, 420, 455, 504, 530, 585, 593, 631, 652, 660, 668, 673, 709, 756, 803, 878, 889, 905, 928, 989, 1010, 1020, 1090, 1106, 1136, 1175, 1189, 1210, 1268, 1285, 1327, 1355, 1368, 1386, 1477, 1497, 1514, 1554, 1649, 1666, 2172, 3064, 3110, 3174, 3200, 3220, 3222, 3461, 3597
Zero-point energy: 419 kJ/mol
Entropy at 298.15 K (vibrations below 60 cm^-1 counted as 60): 465.9 J/(mol K)
Rotational constants (GHz): 0.996, 0.478, 0.374

### O=C1CC[C@H]1CF, C5H7FO

Vibrational wavenumbers, cm⁻¹: 46, 106, 176, 259, 420, 477, 579, 682, 716, 787, 876, 946, 959, 986, 1063, 1104, 1119, 1142, 1193, 1227, 1232, 1270, 1305, 1331, 1414, 1439, 1493, 1513, 1851, 3061, 3074, 3082, 3097, 3121, 3135, 3158
Zero-point energy: 296 kJ/mol
Entropy at 298.15 K (vibrations below 60 cm^-1 counted as 60): 346.7 J/(mol K)
Rotational constants (GHz): 3.689, 2.446, 1.950

### ClC[SiH2]Cc1ccc(Cl)cc1, C8H10Cl2Si

Vibrational wavenumbers, cm⁻¹: 26, 50, 64, 94, 128, 175, 239, 264, 325, 367, 390, 415, 496, 518, 587, 623, 643, 694, 696, 736, 752, 787, 825, 829, 844, 854, 901, 956, 964, 982, 1035, 1099, 1120, 1130, 1142, 1187, 1200, 1206, 1241, 1308, 1337, 1438, 1443, 1455, 1530, 1618, 1645, 2235, 2255, 3047, 3079, 3102, 3143, 3176, 3181, 3210, 3212
Zero-point energy: 407 kJ/mol
Entropy at 298.15 K (vibrations below 60 cm^-1 counted as 60): 458.5 J/(mol K)
Rotational constants (GHz): 1.398, 0.335, 0.295

### CCc1cccc(CC2CCC2)c1B(O)O, C13H19BO2

Vibrational wavenumbers, cm⁻¹: 28, 37, 51, 64, 86, 97, 131, 137, 161, 200, 223, 265, 276, 302, 358, 386, 415, 425, 514, 540, 548, 554, 598, 610, 637, 664, 692, 760, 767, 780, 790, 798, 824, 884, 911, 919, 921, 937, 968, 984, 992, 1006, 1009, 1038, 1054, 1069, 1091, 1102, 1120, 1134, 1144, 1183, 1199, 1214, 1257, 1259, 1260, 1264, 1270, 1279, 1286, 1292, 1327, 1338, 1356, 1369, 1387, 1406, 1415, 1483, 1489, 1491, 1494, 1500, 1501, 1506, 1518, 1519, 1617, 1642, 3018, 3032, 3038, 3041, 3049, 3062, 3065, 3066, 3074, 3110, 3114, 3118, 3128, 3132, 3163, 3169, 3194, 3833, 3880
Zero-point energy: 792 kJ/mol
Entropy at 298.15 K (vibrations below 60 cm^-1 counted as 60): 537.0 J/(mol K)
Rotational constants (GHz): 0.728, 0.376, 0.318

### CN[C@H]1CN(C)[C@H]2SC[C@]2(NN)C1, C8H18N4S

Vibrational wavenumbers, cm⁻¹: 55, 90, 102, 119, 172, 190, 209, 225, 242, 265, 293, 303, 314, 348, 373, 390, 414, 468, 483, 530, 587, 655, 694, 746, 774, 804, 842, 869, 873, 901, 941, 975, 1001, 1025, 1036, 1067, 1092, 1112, 1130, 1138, 1150, 1152, 1156, 1168, 1199, 1214, 1245, 1249, 1283, 1310, 1318, 1325, 1338, 1355, 1374, 1395, 1406, 1457, 1459, 1483, 1490, 1492, 1496, 1501, 1504, 1508, 1516, 1530, 1679, 2932, 2946, 2990, 3010, 3055, 3057, 3073, 3077, 3077, 3106, 3110, 3118, 3126, 3153, 3462, 3479, 3516, 3576
Zero-point energy: 721 kJ/mol
Entropy at 298.15 K (vibrations below 60 cm^-1 counted as 60): 478.7 J/(mol K)
Rotational constants (GHz): 1.042, 0.551, 0.429

### CN[C@H]1CN(C)[C@H]2SC[C@@]2(NN)C1, C8H18N4S

Vibrational wavenumbers, cm⁻¹: 60, 90, 105, 136, 149, 169, 198, 230, 242, 257, 280, 297, 320, 351, 368, 421, 452, 467, 498, 519, 569, 611, 688, 733, 761, 782, 835, 881, 895, 940, 947, 959, 1000, 1036, 1049, 1077, 1097, 1112, 1120, 1142, 1150, 1164, 1181, 1192, 1202, 1220, 1231, 1263, 1287, 1302, 1310, 1328, 1344, 1370, 1396, 1415, 1430, 1462, 1463, 1474, 1482, 1493, 1496, 1504, 1508, 1510, 1518, 1528, 1676, 2961, 2963, 2974, 2974, 3010, 3066, 3078, 3080, 3087, 3089, 3114, 3126, 3126, 3130, 3473, 3488, 3522, 3588
Zero-point energy: 721 kJ/mol
Entropy at 298.15 K (vibrations below 60 cm^-1 counted as 60): 479.9 J/(mol K)
Rotational constants (GHz): 0.926, 0.544, 0.464